## Acidities of CSCCCC(=O)OO (calculated, gas phase, 298.15 K, from a machine-learned potential, ±0.5 kcal/mol)

{"ion_formed": "CSCCCC(=O)O[O-]", "atom": "O", "deprotonation_enthalpy_kcal_per_mol": 350.2}
{"ion_formed": "CSCC[CH-]C(=O)OO", "atom": "C", "deprotonation_enthalpy_kcal_per_mol": 354.9}